Calculated positions (Å) and forces (eV/Å, ±0.009), distorted molecules. Atoms in the order of the SMILES, hydrogens last

**CO[C@@](O)(Cc1cccs1)OC(F)(F)F**

Energy above the relaxed shape: 0.506 eV

{"atoms": ["C", "O", "C", "O", "C", "C", "C", "C", "C", "S", "O", "C", "F", "F", "F", "H", "H", "H", "H", "H", "H", "H", "H", "H"],
 "positions": [[3.3, -0.741, -0.42], [2.244, -1.023, 0.492], [1.03, -0.405, 0.149], [0.698, -0.747, -1.127], [0.031, -0.848, 1.201], [-1.386, -0.375, 0.899], [-2.254, -1.024, 0.116], [-3.464, -0.239, -0.024], [-3.447, 0.873, 0.685], [-1.942, 1.096, 1.503], [1.18, 1.034, 0.326], [1.055, 1.844, -0.692], [-0.178, 1.773, -1.261], [1.139, 3.136, -0.211], [1.921, 1.723, -1.656], [3.09, -0.985, -1.44], [3.579, 0.321, -0.34], [4.158, -1.347, 0.0], [-0.28, -0.557, -1.297], [0.363, -0.511, 2.139], [0.065, -1.983, 1.206], [-2.136, -1.963, -0.369], [-4.372, -0.592, -0.566], [-4.216, 1.619, 0.801]],
 "forces": [[1.752, -0.015, 1.675], [-1.226, 0.69, -0.711], [0.736, -0.964, 0.718], [-1.759, 0.356, -0.69], [-1.085, -1.614, -1.142], [2.768, -0.875, 0.714], [-2.037, 0.878, -0.79], [-0.987, -2.749, -1.433], [0.15, 2.221, 1.243], [-0.637, 0.501, 0.08], [0.488, -0.566, 0.556], [-1.713, 2.549, 0.172], [0.305, -0.055, 0.012], [0.176, -1.467, -0.435], [0.786, -0.197, -0.541], [-0.267, -0.337, -0.43], [-0.078, -0.332, -0.119], [-0.918, 0.662, -0.815], [1.868, -0.275, 0.541], [0.472, 0.468, 1.198], [-0.094, 1.367, -0.032], [0.351, -0.558, -0.091], [0.971, 0.375, 0.39], [-0.02, -0.062, -0.069]]}

**C=C(C)COCCC(=O)O**

Energy above the relaxed shape: 0.326 eV

{"atoms": ["C", "C", "C", "C", "O", "C", "C", "C", "O", "O", "H", "H", "H", "H", "H", "H", "H", "H", "H", "H", "H", "H"],
 "positions": [[2.845, -0.33, -0.902], [2.104, 0.312, -0.035], [2.33, 0.279, 1.446], [0.875, 1.057, -0.484], [-0.33, 0.641, 0.106], [-0.704, -0.632, -0.24], [-2.11, -0.87, 0.269], [-3.077, -0.026, -0.432], [-3.047, 0.308, -1.614], [-4.109, 0.391, 0.385], [3.755, -0.865, -0.582], [2.685, -0.312, -1.978], [1.422, -0.177, 1.987], [2.455, 1.293, 1.854], [3.177, -0.312, 1.666], [0.979, 2.139, -0.218], [0.803, 0.961, -1.571], [-0.675, -0.74, -1.314], [-0.032, -1.399, 0.179], [-2.391, -1.9, 0.145], [-2.156, -0.661, 1.395], [-4.76, 0.86, -0.162]],
 "forces": [[1.885, -0.968, -0.863], [-1.535, 0.436, 1.108], [-1.901, 0.092, 0.498], [0.466, 1.11, -0.288], [0.193, 1.046, 0.83], [-0.127, -1.388, 0.031], [0.905, 0.335, 2.178], [-1.983, 1.934, -1.866], [0.154, -0.758, 1.884], [0.602, -0.472, -0.41], [-0.562, 0.283, -0.14], [-0.234, 0.051, 0.251], [1.255, 0.68, -0.833], [-0.015, -0.285, -0.118], [0.949, -0.56, 0.403], [-0.14, -0.835, -0.24], [-0.092, 0.146, -0.078], [-0.085, -0.145, -0.57], [-0.056, 0.178, 0.017], [-0.144, -0.533, -0.172], [0.036, -0.219, -1.596], [0.429, -0.127, -0.024]]}